# Computed electron affinities of radicals (isolated molecules, 298.15 K, machine-learned potential, ±2 kJ/mol)

| radical | anion | electron affinity (kJ/mol) |
| --- | --- | --- |
| [O]OC=CCCc1ccccc1 | [O-]OC=CCCc1ccccc1 | 185.6 |
| [CH2]C(=O)c1cc2ccc(OC)cc2o1 | [CH2-]C(=O)c1cc2ccc(OC)cc2o1 | 213.7 |
| [CH2]S(=O)(=O)c1ccnc(Br)c1 | [CH2-]S(=O)(=O)c1ccnc(Br)c1 | 281.2 |